Electron affinities of radicals (calculated, isolated molecules, 298.15 K, machine-learned potential, ±2 kJ/mol)

radical	anion	electron affinity (kJ/mol)
COCC[C](CC(=O)O)C(=O)O	COCC[C-](CC(=O)O)C(=O)O	236
COCCC([CH]C(=O)O)C(=O)O	COCCC([CH-]C(=O)O)C(=O)O	265
COCCC(CC([O])=O)C(=O)O	COCCC(CC(=O)[O-])C(=O)O	372
COCCC(CC(=O)O)C([O])=O	COCCC(CC(=O)O)C(=O)[O-]	355
COCCC(CC1CC1)[N]C(C)=O	COCCC(CC1CC1)[N-]C(C)=O	270
[CH2]C(=O)NC(CCOC)CC1CC1	[CH2-]C(=O)NC(CCOC)CC1CC1	157